Reaction thermochemistry (computed, isolated molecules, 298.15 K, machine-learned potential, ±3 kJ/mol)

reaction,reaction enthalpy (kJ/mol)
CC(=O)Nc1c[nH]c(O)n1 + methane (C) → ethane (CC) + O=CNc1c[nH]c(O)n1,37
CC(=O)Nc1c[nH]c(O)n1 + nitric acid (O[N+](=O)[O-]) → CC(=O)Nc1nc(O)[nH]c1[N+](=O)[O-] + water (O),-119
CC(=O)Nc1c[nH]c(O)n1 + chlorine (ClCl) → O=C(CCl)Nc1c[nH]c(O)n1 + hydrogen chloride (Cl),-112
CC(=O)Nc1c[nH]c(O)n1 + chlorine (ClCl) → CC(=O)Nc1nc(O)[nH]c1Cl + hydrogen chloride (Cl),-89
CC(=O)Nc1c[nH]c(O)n1 + water (O) → acetic acid (CC(=O)O) + Nc1c[nH]c(O)n1,23
O=C(O)CC(=O)c1cccc(O)c1 + hydroxylamine (NO) → O=C(O)CC(=NO)c1cccc(O)c1 + water (O),-43
O=C(O)CC(=O)c1cccc(O)c1 + methanol (CO) → COC(O)(CC(=O)O)c1cccc(O)c1,-48
O=C(O)CC(=O)c1cccc(O)c1 + methane (C) → propionic acid (CCC(=O)O) + O=Cc1cccc(O)c1,23
O=C(O)CC(=O)c1cccc(O)c1 + methane (C) → CCC(=O)c1cccc(O)c1 + formic acid (O=CO),29
O=C(O)CC(=O)c1cccc(O)c1 + methylamine (CN) → CNC(=O)CC(=O)c1cccc(O)c1 + water (O),-38
O=C(O)CC(=O)c1cccc(O)c1 + hydrogen ([H][H]) → O=C(O)CC(O)c1cccc(O)c1,-65
O=C(O)CC(=O)c1cccc(O)c1 + chlorine (ClCl) → O=C(O)C(Cl)C(=O)c1cccc(O)c1 + hydrogen chloride (Cl),-93
O=C(O)CC(=O)c1cccc(O)c1 + methanol (CO) → COC(=O)CC(=O)c1cccc(O)c1 + water (O),-21
CC#Cc1ccc(N(C)C)cc1 + nitric acid (O[N+](=O)[O-]) → CC#Cc1ccc(N(C)C)c([N+](=O)[O-])c1 + water (O),-106
CC#Cc1ccc(N(C)C)cc1 + chlorine (ClCl) → CN(C)c1ccc(C#CCCl)cc1 + hydrogen chloride (Cl),-103
CC#Cc1ccc(N(C)C)cc1 + nitric acid (O[N+](=O)[O-]) → CC#Cc1ccc(N(C)C)cc1[N+](=O)[O-] + water (O),-115
CC#Cc1ccc(N(C)C)cc1 + chlorine (ClCl) → CC#Cc1ccc(N(C)CCl)cc1 + hydrogen chloride (Cl),-138
CC#Cc1ccc(N(C)C)cc1 + methane (C) → propyne (C#CC) + Cc1ccc(N(C)C)cc1,36
CC#Cc1ccc(N(C)C)cc1 + chlorine (ClCl) → CC#Cc1ccc(N(C)C)c(Cl)c1 + hydrogen chloride (Cl),-114
CC#Cc1ccc(N(C)C)cc1 + chlorine (ClCl) → CC#Cc1ccc(N(C)C)cc1Cl + hydrogen chloride (Cl),-123
CC#Cc1ccc(N(C)C)cc1 + hydrogen ([H][H]) → CC=Cc1ccc(N(C)C)cc1,-161
CSc1ncccc1N + chlorine (ClCl) → CSc1nccc(Cl)c1N + hydrogen chloride (Cl),-127
CSc1ncccc1N + nitric acid (O[N+](=O)[O-]) → CSc1nc([N+](=O)[O-])ccc1N + water (O),-130
CSc1ncccc1N + chlorine (ClCl) → Nc1cccnc1SCCl + hydrogen chloride (Cl),-111
CSc1ncccc1N + chlorine (ClCl) → CSc1nc(Cl)ccc1N + hydrogen chloride (Cl),-128
CSc1ncccc1N + hydrogen peroxide (OO) → CS(=O)c1ncccc1N + water (O),-212
CSc1ncccc1N + nitric acid (O[N+](=O)[O-]) → CSc1ncc([N+](=O)[O-])cc1N + water (O),-125
COCC(N)CSC + hydrogen peroxide (OO) → COCC(N)CS(C)=O + water (O),-222
COCC(N)CSC + chlorine (ClCl) → COCC(N)(Cl)CSC + hydrogen chloride (Cl),-144
COCC(N)CSC + methane (C) → dimethyl ether (COC) + CSCC(C)N,23
COCC(N)CSC + chlorine (ClCl) → COC(Cl)C(N)CSC + hydrogen chloride (Cl),-146
COCC(N)CSC + methane (C) → COCC(C)N + dimethyl sulfide (CSC),14
c1nc2c(s1)CCC2 + chlorine (ClCl) → ClC1CCc2ncsc21 + hydrogen chloride (Cl),-127
c1nc2c(s1)CCC2 + nitric acid (O[N+](=O)[O-]) → O=[N+]([O-])c1nc2c(s1)CCC2 + water (O),-104
c1nc2c(s1)CCC2 + chlorine (ClCl) → Clc1nc2c(s1)CCC2 + hydrogen chloride (Cl),-114
c1nc2c(s1)CCC2 + chlorine (ClCl) → ClC1CCc2scnc21 + hydrogen chloride (Cl),-126